Isomers (computed, isolated molecules, 298.15 K, machine-learned potential, ±0.3 kcal/mol)

C7H10ClNO3

isomer: relative enthalpy (kcal/mol)
- O=C(O)/C(=N/O)C1(Cl)CCCC1: 1.3
- O=C(O)/C(=N\O)C1(Cl)CCCC1: 0.0

C13H18N2O6S2

- CSc1onnc1C(=O)OC(O)(O)S[C@@H]1CC[C@@H]2OCCC[C@@H]21: 1.4
- CSc1onnc1C(=O)OC(O)(O)S[C@@H]1CC[C@@H]2OCCC[C@H]21: 0.0
- CSc1onnc1C(=O)OC(O)(O)S[C@@H]1CC[C@H]2OCCC[C@@H]21: 4.5
- CSc1onnc1C(=O)OC(O)(O)S[C@@H]1CC[C@H]2OCCC[C@H]21: 2.2

C7H12OSi

- [SiH3][C@@H]1CCC=C1[C@@H]1CO1: 0.3
- [SiH3][C@@H]1CCC=C1[C@H]1CO1: 0.0

C13H22F4O3S2

- C[C@@H]1C[C@@](C)(S)[C@](OC(F)(F)F)(C(C)(C)CO)O[C@@H]1SCF: 4.8
- C[C@@H]1C[C@@](C)(S)[C@@](OC(F)(F)F)(C(C)(C)CO)O[C@H]1SCF: 0.0
- C[C@@H]1C[C@@](C)(S)[C@](OC(F)(F)F)(C(C)(C)CO)O[C@H]1SCF: 2.7
- C[C@@H]1C[C@@](C)(S)[C@@](OC(F)(F)F)(C(C)(C)CO)O[C@@H]1SCF: 6.3